**Conformers (computed, isolated molecules, atoms numbered as in the SMILES, hydrogens last, ±0.4 kJ/mol)**

**CO/C=C/C=C\C=C\P(C)C**

conformer	shape	ΔE (kJ/mol)
1	C1-O2-C3-C4 1°; C3-C4-C5-C6 -179°; C5-C6-C7-C8 180°; C7-C8-P9-C10 -131°	0.00
2	C1-O2-C3-C4 -180°; C3-C4-C5-C6 180°; C5-C6-C7-C8 -180°; C7-C8-P9-C10 130°	8.81
3	C1-O2-C3-C4 0°; C3-C4-C5-C6 177°; C5-C6-C7-C8 -40°; C7-C8-P9-C10 133°	12.67
4	C1-O2-C3-C4 -172°; C3-C4-C5-C6 -179°; C5-C6-C7-C8 179°; C7-C8-P9-C10 -51°	20.64
5	C1-O2-C3-C4 0°; C3-C4-C5-C6 -177°; C5-C6-C7-C8 40°; C7-C8-P9-C10 -170°	20.97

**CO/C=C/C=C/C=C/S**

conformer	shape	ΔE (kJ/mol)
1	C1-O2-C3-C4 0°; C3-C4-C5-C6 -180°; C5-C6-C7-C8 -180°; C7-C8-S9-H19 0°	0.00
2	C1-O2-C3-C4 0°; C3-C4-C5-C6 -180°; C5-C6-C7-C8 -180°; C7-C8-S9-H19 178°	1.31
3	C1-O2-C3-C4 171°; C3-C4-C5-C6 179°; C5-C6-C7-C8 179°; C7-C8-S9-H19 0°	8.03
4	C1-O2-C3-C4 -172°; C3-C4-C5-C6 -179°; C5-C6-C7-C8 -179°; C7-C8-S9-H19 179°	9.18
5	C1-O2-C3-C4 -2°; C3-C4-C5-C6 -35°; C5-C6-C7-C8 179°; C7-C8-S9-H19 -2°	13.18

19
CO/C=C/C=C/C=C/S conformer 1, 0.00 kJ/mol
C 1.5844 -1.4786 -3.2805
O 2.4341 -1.5390 -2.1501
C 1.9261 -1.0406 -1.0043
C 0.7128 -0.4962 -0.8092
C 0.3171 -0.0043 0.4908
C -0.8800 0.5526 0.7619
C -1.2535 1.0368 2.0703
C -2.4478 1.5890 2.3383
S -3.0030 2.2055 3.8767
H 2.1407 -1.9153 -4.1023
H 1.3267 -0.4447 -3.5157
H 0.6702 -2.0489 -3.1077
H 2.6411 -1.1278 -0.1975
H 0.0012 -0.4101 -1.6187
H 1.0419 -0.0957 1.2943
H -1.6132 0.6493 -0.0326
H -0.5176 0.9400 2.8620
H -3.1931 1.6923 1.5595
H -1.8881 1.9358 4.5651

19
CO/C=C/C=C/C=C/S conformer 2, 1.31 kJ/mol
C 1.4754 -3.1966 -1.7957
O 0.2281 -3.4545 -1.1783
C -0.3408 -2.4103 -0.5416
C 0.1363 -1.1597 -0.4204
C -0.6032 -0.1461 0.2974
C -0.1931 1.1287 0.4514
C -0.9486 2.1258 1.1728
C -0.5391 3.3959 1.3225
S -1.4796 4.5877 2.1994
H 1.7841 -4.1275 -2.2582
H 2.2162 -2.8869 -1.0566
H 1.3770 -2.4199 -2.5559
H -1.2884 -2.6960 -0.1056
H 1.0848 -0.8774 -0.8565
H -1.5515 -0.4435 0.7348
H 0.7520 1.4385 0.0168
H -1.8921 1.8142 1.6096
H 0.3967 3.7331 0.8982
H -0.6142 5.5944 2.0657

19
CO/C=C/C=C/C=C/S conformer 3, 8.03 kJ/mol
C 0.8184 1.9697 3.8734
O -0.1786 1.4164 3.0313
C 0.2821 1.0242 1.8197
C -0.4769 0.3257 0.9638
C 0.0030 -0.0727 -0.3364
C -0.7170 -0.7931 -1.2205
C -0.2219 -1.1995 -2.5147
C -0.9463 -1.9299 -3.3784
S -0.4574 -2.4918 -4.9593
H 0.3197 2.2872 4.7826
H 1.2927 2.8313 3.4000
H 1.5775 1.2249 4.1166
H 1.2979 1.3208 1.5756
H -1.4814 0.0493 1.2592
H 1.0106 0.2294 -0.6066
H -1.7243 -1.0984 -0.9566
H 0.7848 -0.8946 -2.7815
H -1.9523 -2.2404 -3.1243
H 0.7694 -1.9586 -4.9440

19
CO/C=C/C=C/C=C/S conformer 4, 9.18 kJ/mol
C 3.8037 -2.3528 -0.3783
O 2.5437 -2.2212 0.2571
C 1.7816 -1.2143 -0.2327
C 0.6317 -0.8497 0.3516
C -0.1995 0.2033 -0.1770
C -1.3539 0.6122 0.3882
C -2.1718 1.6753 -0.1459
C -3.3088 2.0901 0.4357
S -4.2792 3.3942 -0.2207
H 4.2863 -3.2186 0.0618
H 4.4189 -1.4681 -0.2083
H 3.6834 -2.5115 -1.4514
H 2.1484 -0.7304 -1.1329
H 0.3166 -1.3645 1.2509
H 0.1380 0.6946 -1.0847
H -1.6978 0.1285 1.2969
H -1.8335 2.1532 -1.0598
H -3.6663 1.6305 1.3469
H -5.2413 3.3490 0.7027

**CO/C=C/C=C/C=C\S**

conformer	shape	ΔE (kJ/mol)
1	C1-O2-C3-C4 1°; C3-C4-C5-C6 -179°; C5-C6-C7-C8 -178°; C7-C8-S9-H19 7°	0.00
2	C1-O2-C3-C4 -173°; C3-C4-C5-C6 -179°; C5-C6-C7-C8 -179°; C7-C8-S9-H19 177°	6.01
3	C1-O2-C3-C4 -174°; C3-C4-C5-C6 179°; C5-C6-C7-C8 177°; C7-C8-S9-H19 -9°	7.92
4	C1-O2-C3-C4 -3°; C3-C4-C5-C6 -33°; C5-C6-C7-C8 180°; C7-C8-S9-H19 178°	11.06
5	C1-O2-C3-C4 0°; C3-C4-C5-C6 178°; C5-C6-C7-C8 -41°; C7-C8-S9-H19 -10°	11.23

19
CO/C=C/C=C/C=C\S conformer 1, 0.00 kJ/mol
C 2.8563 0.7685 2.3166
O 1.9929 1.8819 2.1752
C 0.9428 1.7130 1.3479
C 0.6121 0.6120 0.6506
C -0.5569 0.5915 -0.1972
C -0.9613 -0.4798 -0.9106
C -2.1294 -0.4610 -1.7573
C -2.6402 -1.4823 -2.4689
S -2.0934 -3.1405 -2.5848
H 3.6298 1.0714 3.0133
H 2.3164 -0.0921 2.7147
H 3.3039 0.5033 1.3575
H 0.3461 2.6136 1.2952
H 1.2100 -0.2873 0.7074
H -1.1411 1.5050 -0.2549
H -0.3716 -1.3878 -0.8502
H -2.6547 0.4844 -1.8290
H -3.5194 -1.3195 -3.0768
H -1.1425 -3.0944 -1.6486

19
CO/C=C/C=C/C=C\S conformer 2, 6.01 kJ/mol
C 2.7053 1.8716 -2.9823
O 2.3741 1.6437 -1.6228
C 1.3360 0.7947 -1.4413
C 0.7986 0.5832 -0.2313
C -0.2885 -0.3403 -0.0279
C -0.8718 -0.5740 1.1663
C -1.9622 -1.5017 1.3467
C -2.5806 -1.7544 2.5137
S -2.1344 -0.9794 4.0256
H 3.5821 2.5100 -2.9860
H 2.9381 0.9333 -3.4883
H 1.8878 2.3735 -3.5019
H 0.9732 0.2848 -2.3288
H 1.1951 1.1232 0.6194
H -0.6548 -0.8750 -0.8997
H -0.5083 -0.0382 2.0374
H -2.3108 -2.0370 0.4718
H -3.3910 -2.4651 2.5672
H -3.0877 -1.5529 4.7621

19
CO/C=C/C=C/C=C\S conformer 3, 7.92 kJ/mol
C 1.4151 -3.0938 -2.6911
O 1.5388 -1.7759 -2.1824
C 0.6563 -1.4760 -1.2022
C 0.5605 -0.2409 -0.6888
C -0.3583 0.0724 0.3754
C -0.4818 1.2915 0.9422
C -1.4217 1.5685 2.0004
C -1.5888 2.7276 2.6640
S -0.7280 4.2409 2.4905
H 2.2218 -3.2296 -3.4029
H 1.5101 -3.8292 -1.8906
H 0.4575 -3.2264 -3.1961
H 0.0399 -2.2953 -0.8443
H 1.1981 0.5412 -1.0820
H -0.9877 -0.7346 0.7392
H 0.1465 2.0943 0.5730
H -2.0681 0.7495 2.2941
H -2.3503 2.7972 3.4283
H 0.2401 3.8187 1.6732

19
CO/C=C/C=C/C=C\S conformer 4, 11.06 kJ/mol
C 1.1553 0.4442 3.6868
O 0.6551 1.3565 2.7277
C 0.5485 0.8900 1.4664
C 0.9040 -0.3206 1.0081
C 0.6947 -0.7149 -0.3805
C -0.3310 -0.3182 -1.1590
C -0.4585 -0.6911 -2.5494
C -1.4653 -0.3200 -3.3585
S -2.8011 0.6898 -2.8278
H 1.1299 0.9606 4.6399
H 0.5308 -0.4499 3.7316
H 2.1813 0.1562 3.4512
H 0.1320 1.6438 0.8127
H 1.3921 -1.0319 1.6590
H 1.4285 -1.3902 -0.8086
H -1.1096 0.3024 -0.7277
H 0.3183 -1.3177 -2.9709
H -1.4922 -0.6387 -4.3892
H -3.4128 0.7497 -4.0118

**CO/C=C/C=C\C=C\[Si](C)(C)C**

conformer	shape	ΔE (kJ/mol)
1	C1-O2-C3-C4 0°; C3-C4-C5-C6 180°; C5-C6-C7-C8 -180°; C7-C8-Si9-C10 -1°	0.00
2	C1-O2-C3-C4 -178°; C3-C4-C5-C6 -179°; C5-C6-C7-C8 178°; C7-C8-Si9-C10 -2°	8.44
3	C1-O2-C3-C4 0°; C3-C4-C5-C6 177°; C5-C6-C7-C8 -40°; C7-C8-Si9-C10 -121°	12.77
4	C1-O2-C3-C4 -1°; C3-C4-C5-C6 -41°; C5-C6-C7-C8 173°; C7-C8-Si9-C10 1°	13.84

**CO/C=C/C=C/C=C/c1ccco1**

conformer	shape	ΔE (kJ/mol)
1	C1-O2-C3-C4 0°; C3-C4-C5-C6 179°; C5-C6-C7-C8 180°; C7-C8-C9-C10 180°	0.00
2	C1-O2-C3-C4 0°; C3-C4-C5-C6 180°; C5-C6-C7-C8 -180°; C7-C8-C9-C10 -1°	4.89
3	C1-O2-C3-C4 -173°; C3-C4-C5-C6 -180°; C5-C6-C7-C8 -179°; C7-C8-C9-C10 -179°	7.96
4	C1-O2-C3-C4 173°; C3-C4-C5-C6 179°; C5-C6-C7-C8 179°; C7-C8-C9-C10 -1°	13.00
5	C1-O2-C3-C4 0°; C3-C4-C5-C6 -179°; C5-C6-C7-C8 25°; C7-C8-C9-C10 -178°	13.87

**CO/C=C/C=C/C=C\c1ccco1**

conformer	shape	ΔE (kJ/mol)
1	C1-O2-C3-C4 0°; C3-C4-C5-C6 -180°; C5-C6-C7-C8 180°; C7-C8-C9-C10 -180°	0.00
2	C1-O2-C3-C4 0°; C3-C4-C5-C6 180°; C5-C6-C7-C8 175°; C7-C8-C9-C10 -23°	4.27
3	C1-O2-C3-C4 171°; C3-C4-C5-C6 179°; C5-C6-C7-C8 179°; C7-C8-C9-C10 -179°	8.28
4	C1-O2-C3-C4 -176°; C3-C4-C5-C6 -179°; C5-C6-C7-C8 177°; C7-C8-C9-C10 -24°	12.29
5	C1-O2-C3-C4 -3°; C3-C4-C5-C6 -31°; C5-C6-C7-C8 -179°; C7-C8-C9-C10 180°	13.38